## Acidities of C#Cc1cccc(N(C)c2ccccc2)c1 (computed, isolated molecules, 298.15 K, from a machine-learned potential, ±3 kJ/mol)

ion formed                    atom  deprotonation enthalpy (kJ/mol)
[C-]#Cc1cccc(N(C)c2ccccc2)c1  C     1542